# Enthalpies of isomers of C13H19NO (computed, isolated molecules, 298.15 K, ±0.2 kcal/mol)

isomer	relative enthalpy (kcal/mol)
CC(C)(C)/C(CCc1ccccc1)=N/O	0.0
CC(C)(C)/C(CCc1ccccc1)=N\O	4.4